Tautomeric equilibria (calculated, gas phase, 298.15 K, ±0.4 kcal/mol)

tautomer A: tautomer B | ΔH (A to B) (kcal/mol) | ΔG (A to B) (kcal/mol)
- C=C(O)Nc1nnns1: CC(=O)Nc1nnns1 | -24.7 | -25.2
- CC(=O)N=c1[nH]nns1: CC(=O)Nc1nnns1 | -9.2 | -9.5
- CC(=O)N=c1nn[nH]s1: CC(=O)Nc1nnns1 | -14.5 | -15.2
- C=C(O)N=c1[nH]nns1: CC(=O)Nc1nnns1 | -30.4 | -30.8